**Computed bonds broken and formed (gas phase, 298.15 K, bond dissociation enthalpies in kJ/mol, machine-learned potential, ±2 kJ/mol)**

N#CCc1ccno1 + Cl -> N#CCc1oncc1Cl + [H][H]
Broken: C-H in N#CCc1ccno1 512.9, Cl-H in Cl 431.1
Formed: C-Cl in N#CCc1oncc1Cl 420.0, H-H in [H][H] 435.4
ΔH = 944.0 - 855.4 = 88.6 kJ/mol